Acidities (computed, gas phase, 298.15 K, machine-learned potential, ±0.02 eV)

O=[N+]([O-])C1CCCC1CO

ion formed: atom | deprotonation enthalpy (eV)
O=[N+]([O-])[C-]1CCCC1CO: C | 14.925
O=[N+]([O-])C1CCCC1C[O-]: O | 15.733

CNC(=O)C(N)N

C[N-]C(=O)C(N)N: N | 15.503
CNC(=O)C([NH-])N: N | 16.466
CNC(=O)[C-](N)N: C | 16.487

CC(C)(N)CC(=O)O

CC(C)(N)CC(=O)[O-]: O | 14.819
CC(C)(N)[CH-]C(=O)O: C | 15.897

C#CC=CP

[C-]#CC=CP: C | 16.004

COc1cc(C(N)=O)on1

COc1cc(C([NH-])=O)on1: N | 15.200

CN(CCc1ccccc1)C(=O)CC#N

CN(CCc1ccccc1)C(=O)[CH-]C#N: C | 14.884

CNC(=O)C(N)[SiH3]

C[N-]C(=O)C(N)[SiH3]: N | 15.343
CNC(=O)[C-](N)[SiH3]: C | 15.727
CNC(=O)C([NH-])[SiH3]: N | 16.160